# Proton affinities (calculated, isolated molecules, 298.15 K, machine-learned potential, ±2 kJ/mol)

## Nc1ccc(C(O)C=CB(O)O)cc1

ion formed	atom	proton affinity (kJ/mol)
[NH3+]c1ccc(C(O)C=CB(O)O)cc1	N	892.5

## Nc1ccc(C(O)C=CCF)cc1

ion formed	atom	proton affinity (kJ/mol)
[NH3+]c1ccc(C(O)C=CCF)cc1	N	889.6